Conformers (computed, isolated molecules, atoms numbered as in the SMILES, hydrogens last, machine-learned potential, ±0.1 kcal/mol)

CO/C=C\C(=O)OCc1ccc(Cl)cc1:

conformer: shape, relative energy (kcal/mol)
1: C1-O2-C3-C4 179°; C3-C4-C5-O6 2°; C4-C5-O7-C8 179°; C5-O7-C8-C9 -86°; O7-C8-C9-C10 -87°, 0.00
2: C1-O2-C3-C4 -179°; C3-C4-C5-O6 0°; C4-C5-O7-C8 179°; C5-O7-C8-C9 -88°; O7-C8-C9-C10 -88°, 0.01
3: C1-O2-C3-C4 -178°; C3-C4-C5-O6 179°; C4-C5-O7-C8 179°; C5-O7-C8-C9 -179°; O7-C8-C9-C10 -177°, 0.33
4: C1-O2-C3-C4 -179°; C3-C4-C5-O6 175°; C4-C5-O7-C8 178°; C5-O7-C8-C9 -83°; O7-C8-C9-C10 104°, 0.35

CO/C=C/C(=O)OCc1ccc(OC)cc1:

1: C1-O2-C3-C4 0°; C3-C4-C5-O6 0°; C4-C5-O7-C8 178°; C5-O7-C8-C9 -86°; O7-C8-C9-C10 -85°, 0.00
2: C1-O2-C3-C4 0°; C3-C4-C5-O6 -179°; C4-C5-O7-C8 -178°; C5-O7-C8-C9 86°; O7-C8-C9-C10 89°, 0.57
3: C1-O2-C3-C4 0°; C3-C4-C5-O6 0°; C4-C5-O7-C8 180°; C5-O7-C8-C9 -179°; O7-C8-C9-C10 92°, 0.75
4: C1-O2-C3-C4 0°; C3-C4-C5-O6 180°; C4-C5-O7-C8 179°; C5-O7-C8-C9 -175°; O7-C8-C9-C10 -116°, 1.20
5: C1-O2-C3-C4 0°; C3-C4-C5-O6 -180°; C4-C5-O7-C8 -179°; C5-O7-C8-C9 179°; O7-C8-C9-C10 -65°, 1.38

CO/C=C\C(=O)OCc1ccc(OC)cc1:

1: C1-O2-C3-C4 179°; C3-C4-C5-O6 0°; C4-C5-O7-C8 -179°; C5-O7-C8-C9 86°; O7-C8-C9-C10 87°, 0.00
2: C1-O2-C3-C4 -179°; C3-C4-C5-O6 0°; C4-C5-O7-C8 -178°; C5-O7-C8-C9 87°; O7-C8-C9-C10 89°, 0.01
3: C1-O2-C3-C4 -179°; C3-C4-C5-O6 0°; C4-C5-O7-C8 -179°; C5-O7-C8-C9 87°; O7-C8-C9-C10 -93°, 0.11
4: C1-O2-C3-C4 -177°; C3-C4-C5-O6 -178°; C4-C5-O7-C8 -178°; C5-O7-C8-C9 83°; O7-C8-C9-C10 -101°, 0.51

CO/C=C/C(=O)OCc1ccc([N+](=O)[O-])cc1:

1: C1-O2-C3-C4 0°; C3-C4-C5-O6 1°; C4-C5-O7-C8 178°; C5-O7-C8-C9 -83°; O7-C8-C9-C10 102°, 0.00
2: C1-O2-C3-C4 0°; C3-C4-C5-O6 0°; C4-C5-O7-C8 180°; C5-O7-C8-C9 179°; O7-C8-C9-C10 -15°, 0.74
3: C1-O2-C3-C4 0°; C3-C4-C5-O6 0°; C4-C5-O7-C8 -179°; C5-O7-C8-C9 180°; O7-C8-C9-C10 -122°, 0.85
4: C1-O2-C3-C4 0°; C3-C4-C5-O6 180°; C4-C5-O7-C8 180°; C5-O7-C8-C9 180°; O7-C8-C9-C10 90°, 1.41